Reaction energies (computed, gas phase, 298.15 K, machine-learned potential, ±3 kJ/mol)

reaction: type; heat of reaction (kJ/mol); Gibbs energy of reaction (kJ/mol)
- CN(C)CCCCCC(C)(C)C + ClCl -> CN(C)CCCCCC(C)(C)CCl + Cl: chlorination of a saturated carbon; -120; -115
- CN(C)CCCCCC(C)(C)C + C -> CCCC(C)(C)C + CCCN(C)C: exchange of groups with methane; 12; 1
- CN(C)CCCCCC(C)(C)C + ClCl -> CN(C)CC(Cl)CCCC(C)(C)C + Cl: chlorination of a saturated carbon; -132; -127
- CC(C)(C)CC(C)(C)c1ccccc1 + ClCl -> CC(C)(CCl)CC(C)(C)c1ccccc1 + Cl: chlorination of a saturated carbon; -125; -120
- CC(C)(C)CC(C)(C)c1ccccc1 + ClCl -> CC(C)(C)CC(C)(C)c1ccccc1Cl + Cl: chlorination of the aromatic ring; -110; -105
- CC(C)(C)CC(C)(C)c1ccccc1 + C -> CC(C)CC(C)(C)C + Cc1ccccc1: exchange of groups with methane; 5; -13
- CC(C)(C)CC(C)(C)c1ccccc1 + O[N+](=O)[O-] -> CC(C)(C)CC(C)(C)c1ccc([N+](=O)[O-])cc1 + O: nitration of the aromatic ring with nitric acid; -131; -124
- O=C(Nc1ccccc1)c1cc[nH]c1 + ClCl -> O=C(Nc1ccccc1)c1c[nH]c(Cl)c1 + Cl: chlorination of the aromatic ring; -116; -114
- O=C(Nc1ccccc1)c1cc[nH]c1 + O[N+](=O)[O-] -> O=C(Nc1ccccc1)c1c[nH]cc1[N+](=O)[O-] + O: nitration of the aromatic ring with nitric acid; -130; -120
- O=C(Nc1ccccc1)c1cc[nH]c1 + O -> Nc1ccccc1 + O=C(O)c1cc[nH]c1: hydrolysis of the C(=O)-N bond; 1; -5
- O=C(Nc1ccccc1)c1cc[nH]c1 + O[N+](=O)[O-] -> O=C(Nc1ccccc1[N+](=O)[O-])c1cc[nH]c1 + O: nitration of the aromatic ring with nitric acid; -137; -128
- O=C(O)CCCOP(=O)(O)O + C -> CC(=O)O + CCCOP(=O)(O)O: exchange of groups with methane; 24; 5
- O=C(O)CCCOP(=O)(O)O + CN -> CNC(=O)CCCOP(=O)(O)O + O: condensation of the acid with methylamine; -28; -22
- O=C(O)CCCOP(=O)(O)O -> CCCOP(=O)(O)O + O=C=O: loss of carbon dioxide; -14; -66
- O=C(O)CCCOP(=O)(O)O + C -> CCCCOP(=O)(O)O + O=CO: exchange of groups with methane; 56; 42
- ClC1CCCC1Br -> BrC1C=CCC1 + Cl: loss of hydrogen chloride; 56; 12
- ClC1CCCC1Br + O -> OC1CCCC1Br + Cl: exchange of chlorine for hydroxyl; 19; 21
- ClC1CCCC1Br -> BrC1=CCCC1 + Cl: loss of hydrogen chloride; 65; 20
- ClC1CCCC1Br -> ClC1C=CCC1 + Br: loss of hydrogen bromide; 67; 22